**Calculated isomers of C4H5N5 (gas phase, 298.15 K, ±0.4 kcal/mol)**

isomer,relative enthalpy (kcal/mol)
CCn1nnnc1C#N,0.0
CNc1cnnn1C#N,9.9
N#Cn1nccc1NN,15.8
C#CNNc1nc[nH]n1,36.5